# Computed bond strengths (isolated molecules, 298.15 K, from a machine-learned potential, ±0.03 eV)

## COc1ccc2ccc(SC)cc2n1

| bond | radicals formed | bond dissociation enthalpy (eV) |
| --- | --- | --- |
| C-S | COc1ccc2ccc([S])cc2n1 + methyl radical ([CH3]) | 2.960 |
| C-O | methyl radical ([CH3]) + CSc1ccc2ccc([O])nc2c1 | 3.216 |
| C-S | COc1ccc2cc[c]cc2n1 + C[S] | 3.786 |
| C-H | [CH2]Sc1ccc2ccc(OC)nc2c1 + hydrogen atom ([H]) | 4.093 |
| C-H | [CH2]Oc1ccc2ccc(SC)cc2n1 + hydrogen atom ([H]) | 4.268 |
| C-O | methoxy radical (C[O]) + CSc1ccc2cc[c]nc2c1 | 4.548 |
| C-H | COc1ccc2[c]cc(SC)cc2n1 + hydrogen atom ([H]) | 4.890 |
| C-H | COc1c[c]c2ccc(SC)cc2n1 + hydrogen atom ([H]) | 4.893 |
| C-H | COc1ccc2c[c]c(SC)cc2n1 + hydrogen atom ([H]) | 4.929 |
| C-H | COc1ccc2ccc(SC)[c]c2n1 + hydrogen atom ([H]) | 4.958 |
| C-H | COc1[c]cc2ccc(SC)cc2n1 + hydrogen atom ([H]) | 4.976 |

## COc1ccc2ccc(SC)nc2c1

| bond | radicals formed | bond dissociation enthalpy (eV) |
| --- | --- | --- |
| C-O | methyl radical ([CH3]) + CSc1ccc2ccc([O])cc2n1 | 2.848 |
| C-S | COc1ccc2ccc([S])nc2c1 + methyl radical ([CH3]) | 3.242 |
| C-S | COc1ccc2cc[c]nc2c1 + C[S] | 3.664 |
| C-H | [CH2]Sc1ccc2ccc(OC)cc2n1 + hydrogen atom ([H]) | 4.098 |
| C-H | [CH2]Oc1ccc2ccc(SC)nc2c1 + hydrogen atom ([H]) | 4.255 |
| C-O | methoxy radical (C[O]) + CSc1ccc2cc[c]cc2n1 | 4.471 |
| C-H | COc1ccc2[c]cc(SC)nc2c1 + hydrogen atom ([H]) | 4.875 |
| C-H | COc1c[c]c2ccc(SC)nc2c1 + hydrogen atom ([H]) | 4.897 |
| C-H | COc1ccc2c[c]c(SC)nc2c1 + hydrogen atom ([H]) | 4.937 |
| C-H | COc1[c]cc2ccc(SC)nc2c1 + hydrogen atom ([H]) | 4.964 |
| C-H | COc1[c]c2nc(SC)ccc2cc1 + hydrogen atom ([H]) | 4.991 |

## COc1ccc2ccc([N+](=O)[O-])nc2c1

| bond | radicals formed | bond dissociation enthalpy (eV) |
| --- | --- | --- |
| C-N | COc1ccc2cc[c]nc2c1 + O=[N+][O-] | 2.863 |
| C-O | methyl radical ([CH3]) + [O]c1ccc2ccc([N+](=O)[O-])nc2c1 | 2.952 |
| C-H | [CH2]Oc1ccc2ccc([N+](=O)[O-])nc2c1 + hydrogen atom ([H]) | 4.284 |
| C-O | methoxy radical (C[O]) + O=[N+]([O-])c1ccc2cc[c]cc2n1 | 4.520 |
| C-H | COc1ccc2[c]cc([N+](=O)[O-])nc2c1 + hydrogen atom ([H]) | 4.913 |
| C-H | COc1c[c]c2ccc([N+](=O)[O-])nc2c1 + hydrogen atom ([H]) | 4.920 |
| C-H | COc1[c]cc2ccc([N+](=O)[O-])nc2c1 + hydrogen atom ([H]) | 4.992 |
| C-H | COc1ccc2c[c]c([N+](=O)[O-])nc2c1 + hydrogen atom ([H]) | 5.011 |
| C-H | COc1[c]c2nc([N+](=O)[O-])ccc2cc1 + hydrogen atom ([H]) | 5.026 |